## Computed vibrations (gas phase, harmonic)

### COC(=O)[C@@]1(C(F)(F)F)NCC[C@@H]1NCc1ccncc1, C13H16F3N3O2

Vibrational wavenumbers, cm⁻¹: 6, 24, 36, 52, 65, 83, 96, 117, 138, 146, 169, 191, 214, 218, 264, 273, 331, 344, 351, 354, 379, 384, 395, 480, 501, 514, 554, 574, 599, 615, 644, 678, 732, 757, 766, 779, 798, 815, 832, 870, 887, 907, 954, 960, 969, 982, 989, 1004, 1008, 1037, 1072, 1088, 1092, 1109, 1131, 1151, 1171, 1184, 1189, 1200, 1213, 1221, 1233, 1234, 1243, 1244, 1256, 1289, 1304, 1317, 1324, 1361, 1372, 1374, 1389, 1412, 1445, 1478, 1483, 1493, 1495, 1497, 1505, 1526, 1530, 1536, 1612, 1646, 1796, 2941, 2996, 3056, 3070, 3072, 3101, 3106, 3129, 3157, 3164, 3167, 3180, 3185, 3185, 3525, 3556
Zero-point energy: 183.9 kcal/mol
Entropy at 298.15 K (vibrations below 60 cm^-1 counted as 60): 599.5 J/(mol K)
Rotational constants (GHz): 0.509, 0.231, 0.210

### COC(=O)[C@@]1(C(F)(F)F)O[C@@H]2C[C@@H](F)C[C@@H]2S1, C9H10F4O3S

Vibrational wavenumbers, cm⁻¹: 38, 54, 68, 83, 101, 111, 137, 151, 168, 205, 237, 260, 279, 328, 340, 357, 372, 387, 429, 453, 497, 544, 562, 645, 672, 710, 748, 765, 806, 823, 858, 883, 908, 932, 959, 976, 1001, 1030, 1036, 1057, 1082, 1119, 1172, 1186, 1193, 1217, 1217, 1223, 1237, 1246, 1273, 1306, 1313, 1331, 1338, 1348, 1368, 1380, 1387, 1466, 1479, 1482, 1498, 1507, 1809, 3071, 3071, 3084, 3102, 3110, 3112, 3140, 3144, 3156, 3191
Zero-point energy: 122.0 kcal/mol
Entropy at 298.15 K (vibrations below 60 cm^-1 counted as 60): 532.1 J/(mol K)
Rotational constants (GHz): 0.761, 0.307, 0.273